Enthalpies of isomers, computed (gas phase, 298.15 K):

C8H15NO3S (±0.6 kcal/mol)

| isomer | relative enthalpy (kcal/mol) |
| --- | --- |
| CSC[C@H](C)OC(=O)CNC(C)=O | 0.0 |
| CC(C)(C)/C=N/C(=O)CS(C)(=O)=O | 28.0 |
| C=C(C)CN(C)C(=O)CS(C)(=O)=O | 31.4 |
| C=CCCN(C)C(=O)CS(C)(=O)=O | 35.1 |
| CO/C(C[S@](C)=O)=N/CCC(C)=O | 48.3 |
| C=C(C)C/C(=N\CS(C)(=O)=O)OC | 49.4 |
| C=CCC/C(=N\CS(C)(=O)=O)OC | 52.2 |
| CO/C(CC1CC1)=N/CS(C)(=O)=O | 58.4 |

C10H12N6O4 (±0.3 kcal/mol)

| isomer | relative enthalpy (kcal/mol) |
| --- | --- |
| OCn1nnc([C@H](O)[C@@H]2Cc3conc3[C@H]2/C=N/O)n1 | 0.0 |
| OCn1nnc([C@H](O)[C@H]2Cc3conc3[C@@H]2/C=N\O)n1 | 1.0 |
| OCn1nnc([C@H](O)[C@H]2Cc3conc3[C@@H]2/C=N/O)n1 | 1.2 |
| OCn1nnc([C@H](O)[C@H]2Cc3conc3[C@H]2/C=N/O)n1 | 4.5 |

C15H15NO (±0.7 kcal/mol)

| isomer | relative enthalpy (kcal/mol) |
| --- | --- |
| CC(=O)Nc1ccc(Cc2ccccc2)cc1 | 0.0 |
| CC(=O)Cc1ccc(-c2ccc(N)cc2)cc1 | 5.8 |
| c1ccc(OCc2cccc3c2CCC3)nc1 | 14.8 |
| Nc1ccc([C@H]2O[C@H]2Cc2ccccc2)cc1 | 33.8 |
| NC/C=C/c1cccc(Oc2ccccc2)c1 | 35.3 |

C6H11F2N3O (±0.2 kcal/mol)

| isomer | relative enthalpy (kcal/mol) |
| --- | --- |
| O/N=C/[C@H]1CNCN[C@H]1C(F)F | 0.0 |
| O/N=C\[C@H]1CNCN[C@@H]1C(F)F | 0.6 |
| O/N=C/[C@H]1CNCN[C@@H]1C(F)F | 0.8 |
| O/N=C\[C@H]1CNCN[C@H]1C(F)F | 2.4 |